Calculated positions (Å), relaxed molecules. Atoms in the order of the SMILES, hydrogens last

atom x y z
C1 -2.112 3.095 -0.188
C2 -1.665 2.099 0.573
C3 -1.623 0.653 0.187
O4 -2.148 0.537 -1.147
C5 -2.637 -0.662 -1.488
N6 -2.697 -1.648 -0.696
C7 -0.222 0.096 0.255
C8 0.068 -1.007 1.049
C9 1.367 -1.500 1.123
C10 2.398 -0.914 0.393
C11 3.793 -1.469 0.446
C12 2.097 0.189 -0.409
C13 0.805 0.693 -0.474
H14 -2.500 2.914 -1.179
H15 -2.098 4.112 0.177
H16 -1.274 2.301 1.564
H17 -2.262 0.072 0.855
H18 -2.969 -0.642 -2.522
H19 -3.115 -2.441 -1.172
H20 -0.729 -1.489 1.599
H21 1.579 -2.356 1.751
H22 4.007 -1.899 1.424
H23 4.531 -0.696 0.243
H24 3.926 -2.258 -0.296
H25 2.887 0.662 -0.979
H26 0.590 1.558 -1.088

Bonds of each atom but hydrogen, with their lengths:
C1: C2 1.331, H14 1.080, H15 1.081
C2: C1 1.331, C3 1.497, H16 1.084
C3: C2 1.497, O4 1.438, C7 1.509, H17 1.092
O4: C3 1.438, C5 1.339
C5: O4 1.339, N6 1.266, H18 1.086
N6: C5 1.266, H19 1.015
C7: C3 1.509, C8 1.390, C13 1.394
C8: C7 1.390, C9 1.391, H20 1.082
C9: C8 1.391, C10 1.393, H21 1.083
C10: C9 1.393, C11 1.502, C12 1.397
C11: C10 1.502, H22 1.090, H23 1.088, H24 1.091
C12: C10 1.397, C13 1.388, H25 1.083
C13: C7 1.394, C12 1.388, H26 1.082

Double bonds: C1=C2, C5=N6
Aromatic bonds: C7:C8, C7:C13, C8:C9, C9:C10, C10:C12, C12:C13

C3 [C@@H]: H17, O4, C7 clockwise seen from C2

SMILES: C=C[C@@H](OC=N)c1ccc(C)cc1

---

atom x y z
O1 -1.636 1.136 -1.727
C2 -0.863 2.051 -1.572
O3 -0.980 3.209 -2.261
C4 0.293 2.106 -0.663
C5 0.673 1.109 0.157
C6 0.046 -0.188 0.318
C7 0.533 -1.096 1.178
C8 -0.061 -2.451 1.371
O9 0.883 -3.480 1.100
H10 -1.751 3.102 -2.832
H11 0.857 3.027 -0.683
H12 1.548 1.285 0.772
H13 -0.832 -0.407 -0.274
H14 1.422 -0.871 1.759
H15 -0.350 -2.596 2.412
H16 -0.955 -2.559 0.754
H17 1.173 -3.376 0.192

Bonds of each atom but hydrogen, with their lengths:
O1: C2 1.208
C2: O1 1.208, O3 1.353, C4 1.472
O3: C2 1.353, H10 0.965
C4: C2 1.472, C5 1.346, H11 1.080
C5: C4 1.346, C6 1.450, H12 1.084
C6: C5 1.450, C7 1.342, H13 1.081
C7: C6 1.342, C8 1.492, H14 1.086
C8: C7 1.492, O9 1.422, H15 1.090, H16 1.092
O9: C8 1.422, H17 0.959

Double bonds: O1=C2, C4=C5, C6=C7

C4=C5 Z: C2 and C6 on the same side
C6=C7 E: C5 and C8 on opposite sides

SMILES: O=C(O)/C=C\C=C\CO